# Enthalpies of homolysis (calculated, isolated molecules, 298.15 K, ±1.9 kJ/mol)

## CCN1CC(S)CC1=O

bond: radicals formed; enthalpy of homolysis (kJ/mol)
C-H: [CH2]CN1CC(S)CC1=O + [H] (hydrogen atom); 427
C-N: [CH2]C (ethyl radical) + O=C1CC(S)C[N]1; 397
C-H: CCN1CC(S)[CH]C1=O + [H] (hydrogen atom); 395
C-H: C[CH]N1CC(S)CC1=O + [H] (hydrogen atom); 388
C-H: CCN1C[C](S)CC1=O + [H] (hydrogen atom); 387
C-H: CCN1[CH]C(S)CC1=O + [H] (hydrogen atom); 379
S-H: CCN1CC([S])CC1=O + [H] (hydrogen atom); 366
C-C: [CH3] (methyl radical) + [CH2]N1CC(S)CC1=O; 347
C-S: CCN1C[CH]CC1=O + [SH] (sulfanyl radical); 302

## CP(C)(=O)C[SiH3]

C-H: [CH2]P(C)(=O)C[SiH3] + [H] (hydrogen atom); 431
C-H: CP(C)(=O)[CH][SiH3] + [H] (hydrogen atom); 416
Si-H: CP(C)(=O)C[SiH2] + [H] (hydrogen atom); 387
C-Si: [CH2]P(C)(C)=O + [SiH3]; 374
C-P: [CH3] (methyl radical) + C[P](=O)C[SiH3]; 361
C-P: C[P](C)=O + [CH2][SiH3]; 358